Bonds broken and formed, calculated (isolated molecules, 298.15 K, bond dissociation enthalpies in kJ/mol, from a machine-learned potential, ±2 kJ/mol):

OC(CS)CC1CC1 + OO (hydrogen peroxide) → OC1CC1 (hydroxycyclopropane) + OCC(O)CS; broken C-C in OC(CS)CC1CC1 413.2, O-O in OO (hydrogen peroxide) 209.5; formed C-O in OC1CC1 (hydroxycyclopropane) 429.6, C-O in OCC(O)CS 403.9; ΔH 622.7 - 833.5 = -210.8 kJ/mol

C=CCNCCO + C (methane) → C=CC (propene) + CNCCO; broken C-C in C=CCNCCO 389.0, C-H in C (methane) 438.0; formed C-C in C=CC (propene) 423.0, C-H in CNCCO 387.8; ΔH 827.0 - 810.8 = 16.2 kJ/mol

NC(=O)C1CCCC1S + N (ammonia) → NC1CCCC1S + NC=O (formamide); broken C-C in NC(=O)C1CCCC1S 356.6, N-H in N (ammonia) 448.6; formed C-N in NC1CCCC1S 353.8, C-H in NC=O (formamide) 392.6; ΔH 805.2 - 746.4 = 58.8 kJ/mol

ClCC1C=N1 + ClCl (chlorine) → ClCC1(Cl)C=N1 + Cl (hydrogen chloride); broken C-H in ClCC1C=N1 426.0, Cl-Cl in ClCl (chlorine) 242.0; formed C-Cl in ClCC1(Cl)C=N1 362.8, H-Cl in Cl (hydrogen chloride) 431.1; ΔH 668.0 - 793.9 = -125.9 kJ/mol